Conformers, computed (isolated molecules, atoms numbered as in the SMILES, hydrogens last, from a machine-learned potential, ±0.1 kcal/mol):

CCO[C@H]1Cc2ccnnc2[C@H](C(F)(F)F)C1:

conformer,shape,energy above the lowest (kcal/mol)
1,C1-C2-O3-C4 180°; C2-O3-C4-C5 158°; C11-C12-C13-F14 -55°,0.00
2,C1-C2-O3-C4 -173°; C2-O3-C4-C5 172°; C11-C12-C13-F14 71°,0.36
3,C1-C2-O3-C4 176°; C2-O3-C4-C5 75°; C11-C12-C13-F14 -174°,0.41
4,C1-C2-O3-C4 172°; C2-O3-C4-C5 68°; C11-C12-C13-F14 -175°,0.51
5,C1-C2-O3-C4 82°; C2-O3-C4-C5 86°; C11-C12-C13-F14 -55°,1.49

CCO[C@H]1Cc2ccnnc2[C@@H](C(F)(F)F)C1:

conformer,shape,energy above the lowest (kcal/mol)
1,C1-C2-O3-C4 180°; C2-O3-C4-C5 161°; C11-C12-C13-F14 -72°,0.00
2,C1-C2-O3-C4 173°; C2-O3-C4-C5 73°; C11-C12-C13-F14 172°,0.24
3,C1-C2-O3-C4 175°; C2-O3-C4-C5 75°; C11-C12-C13-F14 169°,0.30
4,C1-C2-O3-C4 -85°; C2-O3-C4-C5 156°; C11-C12-C13-F14 169°,1.03
5,C1-C2-O3-C4 83°; C2-O3-C4-C5 86°; C11-C12-C13-F14 64°,1.04

NS(=O)(=O)C1(C(=O)NC[C@]23CCCS[C@H]2CSC3)CCCCC1:

conformer,shape,energy above the lowest (kcal/mol)
1,H24-N1-S2-O3 -124°; N1-S2-C5-C6 170°; S2-C5-C6-O7 -131°; C5-C6-N8-C9 -175°; C6-N8-C9-C10 96°; S2 on C5 axial; C6 on C5 equatorial; C9 on C10 equatorial; C18 on C10 axial; C16 on C15 equatorial; hydrogen bond N8-H···O4 2.07 Å,0.00
2,H24-N1-S2-O3 158°; N1-S2-C5-C6 -59°; S2-C5-C6-O7 61°; C5-C6-N8-C9 -179°; C6-N8-C9-C10 -134°; hydrogen bond N1-H···O7 2.01 Å,1.22
3,H24-N1-S2-O3 -116°; N1-S2-C5-C6 55°; S2-C5-C6-O7 -136°; C5-C6-N8-C9 171°; C6-N8-C9-C10 105°; hydrogen bond N8-H···O3 1.96 Å,2.09
4,H24-N1-S2-O3 -4°; N1-S2-C5-C6 57°; S2-C5-C6-O7 -132°; C5-C6-N8-C9 171°; C6-N8-C9-C10 -135°; hydrogen bond N8-H···O3 1.97 Å,3.07
5,H24-N1-S2-O3 21°; N1-S2-C5-C6 -70°; S2-C5-C6-O7 -123°; C5-C6-N8-C9 -178°; C6-N8-C9-C10 -169°; S2 on C5 axial; C6 on C5 equatorial; C9 on C10 equatorial; C18 on C10 axial; C16 on C15 equatorial,5.01

CC(C)[C@]1([C@H](C)c2cccc(Oc3ncns3)c2)Cc2cc[nH]c21:

conformer,shape,energy above the lowest (kcal/mol)
1,C1-C2-C4-C5 -171°; C2-C4-C5-C6 -175°; C4-C5-C7-C8 -103°; C10-C11-O12-C13 119°; C11-O12-C13-N14 7°; hydrogen bond N23-H···N14 2.05 Å,0.00
2,C1-C2-C4-C5 -77°; C2-C4-C5-C6 -176°; C4-C5-C7-C8 -113°; C10-C11-O12-C13 130°; C11-O12-C13-N14 8°; hydrogen bond N23-H···N14 2.06 Å,1.47
3,C1-C2-C4-C5 -172°; C2-C4-C5-C6 177°; C4-C5-C7-C8 -112°; C10-C11-O12-C13 110°; C11-O12-C13-N14 178°,2.17
4,C1-C2-C4-C5 -171°; C2-C4-C5-C6 -180°; C4-C5-C7-C8 72°; C10-C11-O12-C13 105°; C11-O12-C13-N14 -3°,4.69

C=C[C@H](CC)C[C@@H](C=C)OC(F)(F)F:

conformer,shape,energy above the lowest (kcal/mol)
1,C1-C2-C3-C4 -121°; C2-C3-C4-C5 64°; C2-C3-C6-C7 -68°; C3-C6-C7-C8 172°; C6-C7-C8-C9 -115°,0.00
2,C1-C2-C3-C4 53°; C2-C3-C4-C5 63°; C2-C3-C6-C7 -59°; C3-C6-C7-C8 177°; C6-C7-C8-C9 -117°,2.26
3,C1-C2-C3-C4 110°; C2-C3-C4-C5 167°; C2-C3-C6-C7 -69°; C3-C6-C7-C8 175°; C6-C7-C8-C9 -8°,2.62
4,C1-C2-C3-C4 -111°; C2-C3-C4-C5 64°; C2-C3-C6-C7 -69°; C3-C6-C7-C8 81°; C6-C7-C8-C9 121°,2.76
5,C1-C2-C3-C4 -6°; C2-C3-C4-C5 -74°; C2-C3-C6-C7 -174°; C3-C6-C7-C8 63°; C6-C7-C8-C9 -120°,2.85

C=C(C)[C@H]1CC[C@@H](c2ccc(F)cc2)C1:

conformer,shape,energy above the lowest (kcal/mol)
1,C1-C2-C4-C5 -120°; C6-C7-C8-C9 54°,0.00
2,C1-C2-C4-C5 1°; C6-C7-C8-C9 52°,0.10
3,C1-C2-C4-C5 126°; C6-C7-C8-C9 52°,0.28
4,C1-C2-C4-C5 -12°; C6-C7-C8-C9 -120°,0.37
5,C1-C2-C4-C5 -120°; C6-C7-C8-C9 131°,0.55